# Acidities (calculated, gas phase, 298.15 K, ±0.5 kcal/mol)

## N#Cc1ccc(N)[nH]1

{"ion_formed": "N#Cc1ccc(N)[n-]1", "atom": "N", "deprotonation_enthalpy_kcal_per_mol": 337.6}
{"ion_formed": "N#Cc1ccc([NH-])[nH]1", "atom": "N", "deprotonation_enthalpy_kcal_per_mol": 350.4}

## N#Cc1ccc(O)[nH]1

{"ion_formed": "N#Cc1ccc([O-])[nH]1", "atom": "O", "deprotonation_enthalpy_kcal_per_mol": 329.6}
{"ion_formed": "N#Cc1ccc(O)[n-]1", "atom": "N", "deprotonation_enthalpy_kcal_per_mol": 332.5}

## N#Cc1ccc([N+](=O)[O-])[nH]1

{"ion_formed": "N#Cc1ccc([N+](=O)[O-])[n-]1", "atom": "N", "deprotonation_enthalpy_kcal_per_mol": 318.5}

## NC(=O)c1ccc(C(=O)O)[nH]1

{"ion_formed": "NC(=O)c1ccc(C(=O)[O-])[nH]1", "atom": "O", "deprotonation_enthalpy_kcal_per_mol": 334.6}
{"ion_formed": "NC(=O)c1ccc(C(=O)O)[n-]1", "atom": "N", "deprotonation_enthalpy_kcal_per_mol": 334.7}
{"ion_formed": "[NH-]C(=O)c1ccc(C(=O)O)[nH]1", "atom": "N", "deprotonation_enthalpy_kcal_per_mol": 347.0}

## NC(=O)c1ccc(C=O)[nH]1

{"ion_formed": "NC(=O)c1ccc(C=O)[n-]1", "atom": "N", "deprotonation_enthalpy_kcal_per_mol": 331.9}
{"ion_formed": "[NH-]C(=O)c1ccc(C=O)[nH]1", "atom": "N", "deprotonation_enthalpy_kcal_per_mol": 345.4}

## NC(=O)c1ccc(N)[nH]1

{"ion_formed": "NC(=O)c1ccc(N)[n-]1", "atom": "N", "deprotonation_enthalpy_kcal_per_mol": 343.7}
{"ion_formed": "[NH-]c1ccc(C(N)=O)[nH]1", "atom": "N", "deprotonation_enthalpy_kcal_per_mol": 355.3}
{"ion_formed": "[NH-]C(=O)c1ccc(N)[nH]1", "atom": "N", "deprotonation_enthalpy_kcal_per_mol": 357.3}